Reaction enthalpies from bond strengths (calculated, isolated molecules, 298.15 K, bond dissociation enthalpies in kcal/mol, machine-learned potential, ±0.6 kcal/mol):

CSc1cscc1Cc1ccccc1 + methane (C) -> dimethyl sulfide (CSC) + c1ccc(Cc2ccsc2)cc1: ΔH 7.2 kcal/mol
  broken: S-C in CSc1cscc1Cc1ccccc1 90.3, C-H in methane (C) 104.7
  formed: S-C in dimethyl sulfide (CSC) 72.8, C-H in c1ccc(Cc2ccsc2)cc1 115.0

N=CC1CO1 + hydrogen ([H][H]) -> ethylene oxide (C1CO1) + C=N: ΔH -0.6 kcal/mol
  broken: C-C in N=CC1CO1 95.1, H-H in hydrogen ([H][H]) 104.1
  formed: C-H in ethylene oxide (C1CO1) 103.9, C-H in C=N 95.9

N#CC1CCN([N+](=O)[O-])CC1 + hydrogen peroxide (OO) -> O=[N+]([O-])N1CCC(O)CC1 + N#CO: ΔH -44.3 kcal/mol
  broken: C-C in N#CC1CCN([N+](=O)[O-])CC1 119.1, O-O in hydrogen peroxide (OO) 50.1
  formed: C-O in O=[N+]([O-])N1CCC(O)CC1 95.9, C-O in N#CO 117.6